Reaction enthalpies from bond strengths (calculated, isolated molecules, 298.15 K, bond dissociation enthalpies in kcal/mol, from a machine-learned potential, ±0.5 kcal/mol)

N#CCSCF + [H][H] → F + CSCC#N: ΔH -21.9 kcal/mol
  broken: F-C in N#CCSCF 105.7, H-H in [H][H] 104.1
  formed: F-H in F 136.3, C-H in CSCC#N 95.4

C=CCOCC=CN + [H][H] → COCC=CN + C=C: ΔH -5.4 kcal/mol
  broken: C-C in C=CCOCC=CN 97.9, H-H in [H][H] 104.1
  formed: C-H in COCC=CN 96.9, C-H in C=C 110.5

C1CCC2SCC3CCCNC32CC1 + Cl → ClC12CCCCCC13NCCCC3CS2 + [H][H]: ΔH 13.6 kcal/mol
  broken: C-H in C1CCC2SCC3CCCNC32CC1 87.0, Cl-H in Cl 103.0
  formed: C-Cl in ClC12CCCCCC13NCCCC3CS2 72.3, H-H in [H][H] 104.1